Isomers (computed, isolated molecules, 298.15 K, ±0.011 eV):

**C14H19NO2**

isomer: relative enthalpy (eV)
C=C[C@H](N/C=C/COC)c1ccc(OC)cc1: 0.000
C=C[C@H](N/C=C\COC)c1ccc(OC)cc1: 0.021

**C11H13N**

NC/C=C\C=C/c1ccccc1: 0.172
NC/C=C/C=C/c1ccccc1: 0.000
NC/C=C\C=C\c1ccccc1: 0.066
NC/C=C/C=C\c1ccccc1: 0.100